Geometry, computed (gas phase, Å, at the energy minimum)

**COC(=O)c1cccnc1C=O, C8H7NO3**

19
C8H7NO3
H -0.9445 -3.0464 -2.5889
H 1.6078 0.5794 -2.6767
C -0.1030 -0.5081 0.1214
C -1.2510 -2.5015 -0.5283
O -0.2242 1.7250 0.7992
C 0.4169 -0.4587 -1.1742
C 0.1497 2.7789 1.6962
H 1.2331 2.8596 1.7277
H -1.3332 -1.6503 1.4519
H -0.2311 2.5810 2.6941
C -0.9382 -1.5683 0.4491
H -0.2911 3.6788 1.2847
N 0.1140 -1.3494 -2.1231
H -1.9036 -3.3347 -0.3140
C 1.4343 0.5479 -1.5905
C 0.2070 0.5164 1.1640
O 0.7179 0.2562 2.2218
C -0.7115 -2.3439 -1.8001
O 2.0509 1.2381 -0.8144

Rotational constants (GHz): 1.675, 0.776, 0.592

**C#Cc1cccc(NCC2CC2)c1, C12H13N**

26
C12H13N
C 0.7703 -3.9386 -0.1642
C -0.7901 1.1642 0.6318
C 0.5044 2.0276 -1.2041
H -0.5999 4.5570 0.7748
H -1.1657 -1.5511 0.0548
C 0.2853 -2.7539 -0.9428
H 2.4362 -2.5026 -0.4576
C -0.0464 0.9305 -0.5254
H 1.0809 1.8560 -2.1042
H 0.8282 -3.8384 0.9095
H 0.4569 -1.4519 0.7372
C -0.4415 3.5539 0.4090
H -0.2958 -2.9608 -1.8309
C 1.7400 -3.1362 -0.9887
C -0.1063 -1.5090 -0.2051
H 0.7419 4.1473 -1.2768
C 0.3083 3.3163 -0.7386
H 2.1244 -3.5802 -1.8936
H -1.2259 0.3473 1.1863
H 0.4984 -4.9215 -0.5154
H 0.9516 -0.4398 -1.6126
C -0.9914 2.4706 1.0925
H -3.0011 3.0174 4.1514
C -1.7673 2.6842 2.2769
C -2.4235 2.8587 3.2753
N 0.1280 -0.3469 -1.0398

Rotational constants (GHz): 1.585, 0.376, 0.312

**C=CCC[C@H](Cl)C=O, C6H9ClO**

17
C6H9ClO
H 1.1048 -0.3472 -1.7539
H 1.6889 -0.5338 -0.1132
H 1.2876 3.1783 -0.5242
C 0.4339 1.1363 -0.3778
H -2.1108 -0.9368 2.5533
Cl -0.9020 1.7371 -1.4140
H 0.0600 -1.6403 1.7289
C -0.7000 -1.3052 1.0296
C -1.8856 -0.9158 1.4967
C -0.3168 -1.2883 -0.4173
O 2.7238 1.7733 -0.6836
C 0.8054 -0.2913 -0.7075
H -2.6623 -0.5699 0.8270
H 0.0580 1.2183 0.6437
H 0.0269 -2.2801 -0.7170
H -1.1896 -1.0500 -1.0258
C 1.5780 2.1155 -0.5449

Rotational constants (GHz): 2.282, 1.095, 0.874